Vibrations of CS(=O)(=O)CC(=N)OCC(F)(F)F, C5H8F3NO3S, calculated (gas phase, harmonic)

Harmonic vibrations (cm^-1): 15, 37, 62, 66, 109, 151, 191, 204, 242, 269, 287, 310, 361, 366, 433, 464, 515, 541, 558, 586, 644, 715, 725, 809, 866, 902, 930, 960, 979, 983, 989, 1062, 1147, 1153, 1194, 1203, 1212, 1265, 1306, 1315, 1356, 1385, 1404, 1443, 1460, 1464, 1465, 1501, 1722, 3062, 3079, 3088, 3146, 3151, 3169, 3176, 3508
Zero-point energy: 4.011 eV
Entropy at 298.15 K (vibrations below 60 cm^-1 counted as 60): 488.7 J/(mol K)
Rotational constants (GHz): 1.782, 0.279, 0.271